Calculated bond dissociation enthalpies (isolated molecules, 298.15 K, some bonds left out, from a machine-learned potential, ±0.02 eV):

C=C(C=Cc1cccs1)CO

bond,radicals formed,bond dissociation enthalpy (eV)
C-C,[CH]=CC(=C)CO + [c]1cccs1,5.352
C-H,C=C(C=Cc1cc[c]s1)CO + [H],5.093
C-C,C=[C]CO + [CH]=Cc1cccs1,5.034
C-H,C=C(C=Cc1[c]ccs1)CO + [H],5.019
C-H,C=C(C=Cc1c[c]cs1)CO + [H],5.008
C-H,[CH]=C(C=Cc1cccs1)CO + [H],4.896
O-H,C=C(C=Cc1cccs1)C[O] + [H],4.572
C-H,C=C([C]=Cc1cccs1)CO + [H],4.524
C-H,C=C(C=[C]c1cccs1)CO + [H],4.454
C-H,C=C([CH]O)C=Cc1cccs1 + [H],3.625
C-C,C=[C]C=Cc1cccs1 + [CH2]O,3.576
C-O,[CH2]C(=C)C=Cc1cccs1 + [OH],3.575

COc1ccc(C(O)C(=O)CCC(=O)O)cc1

bond,radicals formed,bond dissociation enthalpy (eV)
C-H,COc1[c]cc(C(O)C(=O)CCC(=O)O)cc1 + [H],4.839
C-H,COc1c[c]c(C(O)C(=O)CCC(=O)O)cc1 + [H],4.835
O-H,COc1ccc(C(O)C(=O)CCC([O])=O)cc1 + [H],4.760
C-O,COc1ccc(C(O)C(=O)CC[C]=O)cc1 + [OH],4.743
O-H,COc1ccc(C([O])C(=O)CCC(=O)O)cc1 + [H],4.613
C-O,C[O] + O=C(O)CCC(=O)C(O)c1cc[c]cc1,4.380
C-H,[CH2]Oc1ccc(C(O)C(=O)CCC(=O)O)cc1 + [H],4.230
C-H,COc1ccc(C(O)C(=O)C[CH]C(=O)O)cc1 + [H],4.137
C-C,[CH2]CC(=O)C(O)c1ccc(OC)cc1 + O=[C]O,4.053
C-H,COc1ccc(C(O)C(=O)[CH]CC(=O)O)cc1 + [H],4.027
C-C,COc1ccc(C(O)[C]=O)cc1 + [CH2]CC(=O)O,3.838
C-C,COc1cc[c]cc1 + O=C(O)CCC(=O)[CH]O,3.705
C-C,[CH2]C(=O)C(O)c1ccc(OC)cc1 + [CH2]C(=O)O,3.518
C-O,COc1ccc([CH]C(=O)CCC(=O)O)cc1 + [OH],3.408
C-H,COc1ccc([C](O)C(=O)CCC(=O)O)cc1 + [H],3.242
C-C,COc1ccc([CH]O)cc1 + O=[C]CCC(=O)O,3.119
C-O,[CH3] + [O]c1ccc(C(O)C(=O)CCC(=O)O)cc1,2.781

CC(O)=CC(C)(C)C

bond,radicals formed,bond dissociation enthalpy (eV)
C-H,CC(O)=[C]C(C)(C)C + [H],4.750
C-O,C[C]=CC(C)(C)C + [OH],4.602
C-C,[CH3] + CC(C)(C)C=[C]O,4.338
C-H,[CH2]C(C)(C)C=C(C)O + [H],4.296
C-C,[CH]=C(C)O + C[C](C)C,4.189
C-H,[CH2]C(O)=CC(C)(C)C + [H],3.815
C-C,C[C](C)C=C(C)O + [CH3],3.175

N#Cc1nc2ccc(Cc3ccccc3)cc2[nH]1

bond,radicals formed,bond dissociation enthalpy (eV)
C-C,[C]#N + [c]1nc2ccc(Cc3ccccc3)cc2[nH]1,5.776
C-H,N#Cc1nc2[c]cc(Cc3ccccc3)cc2[nH]1 + [H],4.980
C-H,N#Cc1nc2ccc(Cc3ccccc3)[c]c2[nH]1 + [H],4.958
C-H,N#Cc1nc2c[c]c(Cc3ccccc3)cc2[nH]1 + [H],4.907
C-H,N#Cc1nc2ccc(Cc3cc[c]cc3)cc2[nH]1 + [H],4.900
C-H,N#Cc1nc2ccc(Cc3[c]cccc3)cc2[nH]1 + [H],4.891
C-H,N#Cc1nc2ccc(Cc3c[c]ccc3)cc2[nH]1 + [H],4.886
N-H,N#CC1=Nc2ccc(Cc3ccccc3)cc2[N]1 + [H],4.333
C-C,N#Cc1nc2cc[c]cc2[nH]1 + [CH2]c1ccccc1,3.978
C-C,[CH2]c1ccc2nc(C#N)[nH]c2c1 + [c]1ccccc1,3.921
C-H,N#Cc1nc2ccc([CH]c3ccccc3)cc2[nH]1 + [H],3.595

CN(C)c1cccnc1N(C)C

bond,radicals formed,bond dissociation enthalpy (eV)
C-H,CN(C)c1c[c]cnc1N(C)C + [H],4.914
C-H,CN(C)c1[c]ccnc1N(C)C + [H],4.818
C-H,CN(C)c1cc[c]nc1N(C)C + [H],4.669
C-H,[CH2]N(C)c1ncccc1N(C)C + [H],3.999
C-H,[CH2]N(C)c1cccnc1N(C)C + [H],3.952
C-N,CN(C)c1[c]nccc1 + C[N]C,3.916
C-N,C[N]C + CN(C)c1[c]cccn1,3.905
C-N,C[N]c1ncccc1N(C)C + [CH3],3.012
C-N,[CH3] + C[N]c1cccnc1N(C)C,2.879

[C-]#[N+]CCCl

bond,radicals formed,bond dissociation enthalpy (eV)
C-H,[C-]#[N+]C[CH]Cl + [H],4.299
C-H,[C-]#[N+][CH]CCl + [H],4.074
C-Cl,[C-]#[N+]C[CH2] + [Cl],3.658
C-C,[C-]#[N+][CH2] + [CH2]Cl,3.553

COc1ccc(-c2c[nH]c3ccccc23)cc1

bond,radicals formed,bond dissociation enthalpy (eV)
C-C,COc1cc[c]cc1 + [c]1c[nH]c2ccccc12,5.475
C-H,COc1ccc(-c2[c][nH]c3ccccc23)cc1 + [H],5.166
C-H,COc1ccc(-c2c[nH]c3[c]cccc23)cc1 + [H],4.915
C-H,COc1ccc(-c2c[nH]c3cc[c]cc23)cc1 + [H],4.898
C-H,COc1ccc(-c2c[nH]c3c[c]ccc23)cc1 + [H],4.898
C-H,COc1c[c]c(-c2c[nH]c3ccccc23)cc1 + [H],4.880
C-H,COc1ccc(-c2c[nH]c3ccc[c]c23)cc1 + [H],4.875
C-H,COc1[c]cc(-c2c[nH]c3ccccc23)cc1 + [H],4.872
C-O,C[O] + [c]1ccc(-c2c[nH]c3ccccc23)cc1,4.410
C-H,[CH2]Oc1ccc(-c2c[nH]c3ccccc23)cc1 + [H],4.225
N-H,COc1ccc(C2=C[N]c3ccccc32)cc1 + [H],3.749
C-O,[CH3] + [O]c1ccc(-c2c[nH]c3ccccc23)cc1,2.649

O=Cc1nc(F)co1

bond,radicals formed,bond dissociation enthalpy (eV)
C-F,O=Cc1n[c]co1 + [F],5.595
C-H,O=Cc1nc(F)[c]o1 + [H],5.357
C-C,[CH]=O + Fc1co[c]n1,4.455
C-H,O=[C]c1nc(F)co1 + [H],4.051